**Computed geometry (gas phase, Å, at the energy minimum)**

42
C14H18N6O3S
C 3.0722 4.2236 -1.6505
H -7.4294 -1.4380 2.2922
H 2.0003 4.9586 -3.3207
C 2.6323 2.9334 -3.3821
C -5.6893 -1.8374 3.5155
H 1.5412 -1.5831 -2.2554
C -3.7165 -1.5326 2.2662
C -6.3506 -1.4807 2.3402
C -0.3267 -1.2188 0.6350
H 1.4709 0.7090 -1.3466
H 0.1326 0.2662 2.1174
C -2.2145 -1.5414 2.1568
S 3.8895 0.6053 -2.4954
H 2.3103 -0.5771 1.2736
H 3.0822 5.1051 -1.0339
H 2.2530 2.6228 -4.3371
H -6.2476 -2.0805 4.4073
N 2.4734 4.1947 -2.8736
H 0.1460 -2.0081 1.2247
C -4.3148 -1.8629 3.4815
H -0.6443 -0.7355 -1.4291
O 5.3121 0.5926 -2.4918
H -0.2519 0.9191 0.5262
N -4.4004 -1.2006 1.1750
C 1.9771 -0.0852 -0.7833
H 2.1788 1.1546 0.9627
H -2.4320 -1.0508 0.2228
H 3.9975 0.3020 -0.3344
N -5.7303 -1.1702 1.2049
H 1.9228 -2.2140 -0.6589
N -1.7451 -1.2652 0.9300
C 3.3409 2.2645 -2.4247
O 3.1340 -0.0015 -3.5438
C 1.7651 0.1791 0.6999
C -0.1010 -1.4870 -0.8454
O -1.5208 -1.7930 3.1318
C 0.2825 0.1194 1.0481
H -0.5135 -2.4607 -1.1114
C 1.3821 -1.4263 -1.1899
N 3.4156 -0.0479 -1.0851
H -3.6930 -2.1210 4.3252
N 3.6091 3.0693 -1.3437
SMILES: O=C(N[C@@H]1CC[C@@H](NS(=O)(=O)c2c[nH]cn2)CC1)c1cccnn1

29
C8H11F2N5O2S
N -1.1076 -5.8041 1.3064
C 1.3288 0.0782 -0.0399
C 1.0075 4.0092 -1.1046
C -0.6981 2.2647 -0.5740
N -0.5615 -1.4154 0.3360
N -1.3975 -3.7036 1.8277
H -0.2497 -0.3642 -1.4106
C -0.7465 -3.7532 0.6886
F 2.2179 4.5045 -0.7362
H -0.8473 2.1738 -1.6512
H 1.4734 0.2338 1.0295
C -0.2555 -2.6297 -0.1464
F 0.0862 4.9501 -0.7973
O 0.8597 2.9555 1.0544
C -1.0303 0.9479 0.1154
C 0.7302 2.7267 -0.3226
H -1.3648 3.0435 -0.2050
H -0.0990 -5.4144 -0.4500
C -0.1400 -0.1977 -0.3376
N -0.5621 -5.0335 0.3581
O 0.3639 -2.8546 -1.1746
H -0.9274 1.0749 1.1961
H 1.0080 3.8565 -2.1831
H -1.0523 -1.3723 1.2163
H -2.0707 0.6934 -0.0892
H 1.9421 -0.7606 -0.3653
N -1.6069 -4.9978 2.1853
S 1.9473 1.5108 -0.9444
H 1.7520 3.2776 1.2180
SMILES: O=C(N[C@H]1CC[C@](O)(C(F)F)SC1)c1nnn[nH]1